## Vibrations (calculated, gas phase, harmonic)

### CO[C@H]1CC[C@H](C(=O)Oc2cc3ocnc3cc2C)CC[C@@H]1C#N, C18H20N2O4

Frequencies (harmonic, cm-1): 14, 18, 39, 46, 59, 81, 86, 129, 135, 144, 150, 162, 172, 192, 238, 258, 275, 298, 310, 320, 330, 336, 352, 365, 377, 415, 430, 446, 451, 495, 552, 570, 589, 622, 634, 638, 682, 693, 752, 765, 771, 782, 796, 835, 851, 864, 873, 879, 893, 910, 912, 932, 934, 969, 996, 1023, 1038, 1056, 1062, 1068, 1092, 1096, 1110, 1144, 1148, 1161, 1172, 1185, 1195, 1205, 1210, 1223, 1239, 1247, 1247, 1270, 1314, 1323, 1326, 1336, 1342, 1359, 1370, 1373, 1380, 1389, 1412, 1416, 1417, 1419, 1470, 1480, 1486, 1492, 1492, 1501, 1504, 1506, 1511, 1518, 1522, 1565, 1654, 1675, 1808, 2289, 2989, 3006, 3033, 3041, 3043, 3054, 3055, 3064, 3068, 3069, 3094, 3103, 3107, 3107, 3109, 3135, 3143, 3202, 3224, 3278
Zero-point energy: 942.5 kJ/mol
Entropy at 298.15 K (vibrations below 60 cm^-1 counted as 60): 642.7 J/(mol K)
Rotational constants (GHz): 0.539, 0.109, 0.098

### CO[C@H]1CC[C@@H](C(=O)Oc2cc3ocnc3cc2C)CC[C@H]1C#N, C18H20N2O4

Frequencies (harmonic, cm-1): 19, 31, 47, 77, 84, 101, 121, 126, 139, 150, 152, 158, 193, 207, 226, 241, 282, 288, 315, 318, 332, 338, 347, 368, 398, 430, 444, 451, 454, 507, 538, 560, 584, 591, 620, 630, 644, 682, 764, 768, 775, 788, 803, 821, 865, 869, 874, 882, 886, 894, 913, 930, 933, 971, 1011, 1022, 1034, 1045, 1067, 1077, 1085, 1093, 1110, 1134, 1141, 1170, 1183, 1184, 1203, 1206, 1219, 1227, 1234, 1255, 1272, 1300, 1308, 1315, 1323, 1327, 1341, 1358, 1363, 1383, 1391, 1402, 1407, 1415, 1419, 1426, 1467, 1480, 1483, 1486, 1490, 1494, 1501, 1504, 1508, 1513, 1516, 1565, 1655, 1672, 1806, 2284, 3003, 3012, 3016, 3030, 3039, 3041, 3042, 3053, 3064, 3083, 3090, 3094, 3106, 3111, 3128, 3134, 3141, 3202, 3245, 3278
Zero-point energy: 943.3 kJ/mol
Entropy at 298.15 K (vibrations below 60 cm^-1 counted as 60): 630.1 J/(mol K)
Rotational constants (GHz): 0.426, 0.154, 0.141

### CO[C@H]1CC[C@@H](C(=O)Oc2cc3ocnc3cc2C)CC[C@@H]1C#N, C18H20N2O4

Frequencies (harmonic, cm-1): 14, 21, 32, 60, 67, 68, 78, 117, 132, 142, 145, 169, 177, 186, 229, 243, 259, 292, 294, 308, 330, 342, 350, 366, 372, 419, 446, 451, 460, 486, 516, 542, 558, 574, 626, 630, 652, 691, 750, 766, 767, 774, 796, 839, 858, 873, 876, 883, 898, 901, 932, 935, 976, 1008, 1016, 1023, 1035, 1068, 1074, 1077, 1092, 1108, 1120, 1148, 1151, 1153, 1168, 1185, 1191, 1196, 1204, 1209, 1226, 1247, 1260, 1293, 1314, 1323, 1324, 1325, 1344, 1351, 1359, 1375, 1382, 1394, 1403, 1409, 1415, 1417, 1471, 1483, 1488, 1491, 1493, 1502, 1504, 1505, 1511, 1514, 1518, 1566, 1653, 1676, 1809, 2291, 2978, 3008, 3030, 3039, 3040, 3042, 3052, 3054, 3056, 3068, 3094, 3099, 3102, 3104, 3106, 3135, 3148, 3202, 3227, 3279
Zero-point energy: 941.4 kJ/mol
Entropy at 298.15 K (vibrations below 60 cm^-1 counted as 60): 647.9 J/(mol K)
Rotational constants (GHz): 0.744, 0.088, 0.087

### CO[C@H]1CC[C@H]([C@H](Br)O[C@H]2CCCN2)[C@H](C[C@H](O)C(C)(C)C)C1, C18H34BrNO3

Frequencies (harmonic, cm-1): 21, 23, 24, 37, 54, 57, 68, 75, 96, 100, 109, 122, 129, 156, 185, 210, 223, 230, 237, 243, 250, 255, 270, 283, 299, 318, 344, 348, 358, 379, 387, 398, 410, 445, 473, 494, 524, 528, 548, 558, 598, 664, 680, 728, 733, 767, 790, 794, 827, 836, 867, 873, 891, 908, 924, 929, 947, 950, 951, 956, 960, 961, 984, 1000, 1010, 1035, 1038, 1047, 1067, 1078, 1087, 1102, 1111, 1124, 1133, 1137, 1145, 1158, 1166, 1180, 1190, 1205, 1212, 1220, 1227, 1242, 1248, 1258, 1260, 1270, 1274, 1294, 1298, 1305, 1313, 1323, 1333, 1339, 1351, 1356, 1368, 1373, 1378, 1382, 1396, 1399, 1400, 1402, 1406, 1414, 1420, 1423, 1427, 1430, 1476, 1477, 1479, 1483, 1487, 1488, 1491, 1492, 1496, 1496, 1508, 1509, 1512, 1516, 1527, 1528, 1538, 2979, 2994, 2995, 3016, 3023, 3024, 3028, 3033, 3033, 3036, 3048, 3051, 3058, 3060, 3060, 3067, 3074, 3084, 3084, 3092, 3095, 3095, 3098, 3100, 3106, 3106, 3111, 3111, 3121, 3126, 3130, 3140, 3568, 3818
Zero-point energy: 1343.5 kJ/mol
Entropy at 298.15 K (vibrations below 60 cm^-1 counted as 60): 721.9 J/(mol K)
Rotational constants (GHz): 0.221, 0.191, 0.123

### CO[C@H]1CC[C@H]([C@H](Br)O[C@H]2CCCN2)[C@@H](C[C@H](O)C(C)(C)C)C1, C18H34BrNO3

Frequencies (harmonic, cm-1): 17, 23, 28, 37, 42, 50, 57, 67, 88, 106, 119, 120, 141, 156, 193, 201, 212, 214, 222, 249, 250, 256, 267, 276, 288, 326, 337, 350, 372, 381, 393, 401, 433, 445, 473, 479, 493, 515, 520, 539, 597, 628, 674, 693, 743, 774, 788, 803, 852, 867, 872, 880, 908, 916, 926, 943, 946, 952, 952, 959, 961, 985, 1006, 1008, 1024, 1032, 1039, 1054, 1068, 1080, 1084, 1106, 1107, 1120, 1128, 1146, 1151, 1160, 1180, 1184, 1192, 1200, 1215, 1237, 1238, 1239, 1257, 1259, 1264, 1269, 1272, 1283, 1290, 1302, 1317, 1325, 1326, 1334, 1337, 1340, 1349, 1361, 1374, 1386, 1392, 1394, 1400, 1401, 1404, 1408, 1418, 1424, 1429, 1433, 1474, 1474, 1478, 1485, 1485, 1490, 1494, 1498, 1499, 1502, 1508, 1509, 1511, 1520, 1520, 1530, 1534, 2939, 2955, 2994, 3002, 3013, 3019, 3024, 3026, 3032, 3033, 3035, 3039, 3042, 3047, 3057, 3074, 3079, 3083, 3093, 3094, 3098, 3102, 3104, 3104, 3106, 3107, 3107, 3113, 3118, 3120, 3133, 3138, 3558, 3840
Zero-point energy: 1342.5 kJ/mol
Entropy at 298.15 K (vibrations below 60 cm^-1 counted as 60): 726.5 J/(mol K)
Rotational constants (GHz): 0.209, 0.147, 0.108

### CO[C@H]1CC[C@H]([C@H](Br)O[C@H]2CCCN2)[C@@H](C[C@@H](O)C(C)(C)C)C1, C18H34BrNO3

Frequencies (harmonic, cm-1): 7, 21, 34, 36, 42, 55, 70, 75, 89, 91, 113, 137, 150, 157, 178, 201, 206, 227, 244, 248, 256, 263, 279, 296, 298, 310, 326, 350, 358, 365, 382, 410, 433, 442, 468, 472, 486, 498, 521, 532, 552, 571, 592, 621, 706, 766, 800, 806, 844, 862, 890, 896, 913, 917, 936, 944, 951, 953, 953, 961, 976, 982, 987, 996, 1026, 1038, 1046, 1062, 1070, 1083, 1091, 1098, 1111, 1130, 1134, 1138, 1154, 1162, 1173, 1182, 1192, 1197, 1202, 1225, 1229, 1236, 1251, 1256, 1263, 1268, 1276, 1291, 1303, 1306, 1309, 1326, 1333, 1338, 1345, 1349, 1355, 1368, 1378, 1388, 1393, 1397, 1398, 1403, 1410, 1415, 1420, 1428, 1429, 1438, 1469, 1479, 1480, 1486, 1487, 1488, 1494, 1497, 1498, 1499, 1502, 1507, 1513, 1517, 1520, 1528, 1539, 2956, 2993, 3000, 3000, 3013, 3022, 3024, 3026, 3029, 3034, 3036, 3044, 3050, 3055, 3058, 3062, 3068, 3069, 3071, 3092, 3093, 3094, 3096, 3100, 3100, 3104, 3112, 3115, 3117, 3125, 3132, 3134, 3622, 3809
Zero-point energy: 1341.4 kJ/mol
Entropy at 298.15 K (vibrations below 60 cm^-1 counted as 60): 725.3 J/(mol K)
Rotational constants (GHz): 0.214, 0.152, 0.117